**Calculated geometry and vibrations of CP(C)c1cccnc1Oc1ccccc1, C13H14NOP (isolated molecules, Å, at the energy minimum)**

30
C13H14NOP
H -2.997 1.453 0.041
H -0.494 -1.172 -2.202
C -2.541 -1.047 -2.870
C -3.788 -0.467 -2.651
H -4.924 0.887 -1.434
H 2.874 2.494 -1.037
C 1.644 -0.775 2.238
H 1.425 -2.711 3.175
C 2.322 1.599 -0.752
H 1.453 1.509 -1.400
C -2.890 0.755 -0.776
H 2.536 -0.518 2.792
C 3.402 1.680 1.815
H -2.404 -1.746 -3.682
C 1.026 -2.008 2.459
P 1.766 1.795 0.991
O -0.582 0.571 -0.229
N -0.649 -1.472 0.835
C -1.467 -0.729 -2.049
H 3.969 0.799 1.510
C -1.658 0.167 -1.008
C 1.120 0.116 1.313
H 3.967 2.572 1.543
H -4.620 -0.717 -3.292
H 2.963 0.726 -0.877
C -0.108 -2.310 1.735
C -3.958 0.434 -1.607
C -0.051 -0.317 0.656
H -0.622 -3.253 1.865
H 3.287 1.683 2.898

Vibrational wavenumbers, cm⁻¹: 8, 23, 62, 70, 104, 138, 184, 198, 232, 246, 252, 272, 306, 384, 404, 411, 418, 466, 495, 560, 589, 623, 648, 680, 698, 710, 728, 777, 779, 799, 828, 831, 840, 880, 904, 921, 926, 962, 968, 980, 988, 1000, 1021, 1043, 1068, 1092, 1104, 1154, 1171, 1181, 1233, 1273, 1281, 1312, 1319, 1325, 1329, 1347, 1438, 1467, 1473, 1477, 1478, 1488, 1490, 1530, 1614, 1620, 1646, 1648, 3026, 3032, 3115, 3117, 3127, 3147, 3182, 3185, 3194, 3197, 3204, 3210, 3215, 3216
Zero-point energy: 150.2 kcal/mol
Entropy at 298.15 K (vibrations below 60 cm^-1 counted as 60): 513.9 J/(mol K)
Rotational constants (GHz): 0.881, 0.303, 0.252